Electron affinities of radicals, computed (gas phase, 298.15 K, from a machine-learned potential, ±3 kJ/mol)

radical	anion	electron affinity (kJ/mol)
CC(C)(C)CC(=O)c1cccc(C[NH])c1	CC(C)(C)CC(=O)c1cccc(C[NH-])c1	129
C#CC1[CH]C(=O)N(c2ccccc2)CC1	C#CC1[CH-]C(=O)N(c2ccccc2)CC1	188
CC(C)(C)[CH]C(=O)c1cccc(CN)c1	CC(C)(C)[CH-]C(=O)c1cccc(CN)c1	211
[CH2]C(=O)Oc1cccc(C(=O)CC(F)(F)F)c1	[CH2-]C(=O)Oc1cccc(C(=O)CC(F)(F)F)c1	254
NCCC(O)C(O)[S]	NCCC(O)C(O)[S-]	271
[O]c1cncc(F)c1	[O-]c1cncc(F)c1	273
NCCC([O])C(O)S	NCCC([O-])C(O)S	283
FC(F)(F)Oc1ccnc([S])c1	FC(F)(F)Oc1ccnc([S-])c1	284
CC(=O)Oc1cccc(C(=O)[CH]C(F)(F)F)c1	CC(=O)Oc1cccc(C(=O)[CH-]C(F)(F)F)c1	292
CC(C)(C)c1cccc(S(=O)(=O)[N]CC2CC2)c1	CC(C)(C)c1cccc(S(=O)(=O)[N-]CC2CC2)c1	304
[C]#CC1CCN(c2ccccc2)C(=O)C1	[C-]#CC1CCN(c2ccccc2)C(=O)C1	321
CSCOC(=O)c1cccc(C([O])=O)c1	CSCOC(=O)c1cccc(C(=O)[O-])c1	371